## Vibrations of CP(C)C[C@H](C=O)c1ccc(F)cc1, C11H14FOP, computed (isolated molecules, harmonic)

Frequencies (harmonic, cm-1): 34, 47, 62, 65, 115, 124, 179, 200, 206, 210, 232, 260, 298, 302, 341, 417, 422, 439, 511, 548, 622, 646, 686, 701, 726, 737, 797, 811, 834, 836, 843, 852, 886, 920, 948, 961, 970, 980, 1020, 1035, 1089, 1113, 1173, 1180, 1216, 1231, 1268, 1294, 1316, 1322, 1329, 1340, 1351, 1413, 1450, 1454, 1467, 1468, 1477, 1483, 1551, 1642, 1657, 1775, 2926, 3019, 3022, 3025, 3030, 3084, 3109, 3112, 3128, 3132, 3175, 3187, 3216, 3217
Zero-point energy: 140.5 kcal/mol
Entropy at 298.15 K (vibrations below 60 cm^-1 counted as 60): 513.4 J/(mol K)
Rotational constants (GHz): 0.818, 0.408, 0.313